## Calculated conformers (gas phase, atoms numbered as in the SMILES, hydrogens last, from a machine-learned potential, ±0.4 kJ/mol)

### CO[C@H]1C[C@H]([C@@H](S)c2cc(N(C)O)n[nH]2)C[C@H]1S

conformer	shape	energy above the lowest (kJ/mol)
1	C1-O2-C3-C4 173°; C4-C5-C6-S7 -60°; C5-C6-S7-H27 73°; C5-C6-C8-C9 16°; C9-C10-N11-C12 -155°	0.0
2	C1-O2-C3-C4 172°; C4-C5-C6-S7 69°; C5-C6-S7-H27 -44°; C5-C6-C8-C9 107°; C9-C10-N11-C12 -151°	3.9
3	C1-O2-C3-C4 68°; C4-C5-C6-S7 -56°; C5-C6-S7-H27 -163°; C5-C6-C8-C9 66°; C9-C10-N11-C12 -151°	5.4
4	C1-O2-C3-C4 171°; C4-C5-C6-S7 -59°; C5-C6-S7-H27 87°; C5-C6-C8-C9 -173°; C9-C10-N11-C12 152°	8.2
5	C1-O2-C3-C4 171°; C4-C5-C6-S7 -55°; C5-C6-S7-H27 88°; C5-C6-C8-C9 161°; C9-C10-N11-C12 -152°	8.4

### CO[C@H]1C[C@](C)(CO)[C@H](Oc2ccccn2)C[C@@H]1OCCl

conformer	shape	energy above the lowest (kJ/mol)
1	C1-O2-C3-C4 78°; C4-C5-C7-O8 55°; C5-C7-O8-H33 75°; C5-C9-O10-C11 153°; C9-O10-C11-C12 178°; O2 on C3 equatorial; C6 on C5 equatorial; C7 on C5 axial; O10 on C9 equatorial; O19 on C18 equatorial	0.0
2	C1-O2-C3-C4 153°; C4-C5-C7-O8 -46°; C5-C7-O8-H33 -54°; C5-C9-O10-C11 164°; C9-O10-C11-C12 172°; O2 on C3 axial; C6 on C5 axial; C7 on C5 equatorial; O10 on C9 axial; O19 on C18 axial	7.1
3	C1-O2-C3-C4 129°; C4-C5-C7-O8 -58°; C5-C7-O8-H33 -171°; C5-C9-O10-C11 115°; C9-O10-C11-C12 178°; O2 on C3 equatorial; C6 on C5 equatorial; C7 on C5 axial; O10 on C9 equatorial; O19 on C18 equatorial	10.4
4	C1-O2-C3-C4 80°; C4-C5-C7-O8 -55°; C5-C7-O8-H33 -173°; C5-C9-O10-C11 113°; C9-O10-C11-C12 178°; O2 on C3 equatorial; C6 on C5 equatorial; C7 on C5 axial; O10 on C9 equatorial; O19 on C18 equatorial	16.3

### CO[C@H]1C[C@](C)(CO)[C@@H](Oc2ccccn2)C[C@H]1OCCl

conformer	shape	energy above the lowest (kJ/mol)
1	C1-O2-C3-C4 144°; C4-C5-C7-O8 -61°; C5-C7-O8-H33 -79°; C5-C9-O10-C11 -103°; C9-O10-C11-C12 -170°; O2 on C3 axial; C6 on C5 axial; C7 on C5 equatorial; O10 on C9 equatorial; O19 on C18 equatorial; hydrogen bond O8-H···N16 1.96 Å	0.0
2	C1-O2-C3-C4 175°; C4-C5-C7-O8 -63°; C5-C7-O8-H33 -82°; C5-C9-O10-C11 -101°; C9-O10-C11-C12 -174°; hydrogen bond O8-H···N16 2.02 Å	25.0
3	C1-O2-C3-C4 77°; C4-C5-C7-O8 53°; C5-C7-O8-H33 68°; C5-C9-O10-C11 -162°; C9-O10-C11-C12 -174°; O2 on C3 equatorial; C6 on C5 equatorial; C7 on C5 axial; O10 on C9 axial; O19 on C18 axial	27.6

### CO[C@H]1C[C@](C)(Cl)[C@H](F)[C@H](N)[C@H]1/C=N\c1cccc(CN)c1

conformer	shape	energy above the lowest (kJ/mol)
1	C1-O2-C3-C4 75°; C8-C10-N11-H34 67°; C10-C12-C13-N14 -147°; C13-N14-C15-C16 85°; C18-C19-C20-N21 -86°; O2 on C3 axial; C6 on C5 axial; Cl7 on C5 equatorial; F9 on C8 axial; N11 on C10 equatorial; C13 on C12 equatorial	0.0
2	C1-O2-C3-C4 71°; C8-C10-N11-H34 -65°; C10-C12-C13-N14 -127°; C13-N14-C15-C16 100°; C18-C19-C20-N21 89°; O2 on C3 axial; C6 on C5 axial; Cl7 on C5 equatorial; F9 on C8 axial; N11 on C10 equatorial; C13 on C12 equatorial	0.7
3	C1-O2-C3-C4 71°; C8-C10-N11-H34 -65°; C10-C12-C13-N14 -143°; C13-N14-C15-C16 -98°; C18-C19-C20-N21 -38°; O2 on C3 axial; C6 on C5 axial; Cl7 on C5 equatorial; F9 on C8 axial; N11 on C10 equatorial; C13 on C12 equatorial	1.5
4	C1-O2-C3-C4 125°; C8-C10-N11-H34 67°; C10-C12-C13-N14 -147°; C13-N14-C15-C16 -104°; C18-C19-C20-N21 37°; O2 on C3 axial; C6 on C5 axial; Cl7 on C5 equatorial; F9 on C8 axial; N11 on C10 equatorial; C13 on C12 equatorial	2.9
5	C1-O2-C3-C4 72°; C8-C10-N11-H34 174°; C10-C12-C13-N14 -125°; C13-N14-C15-C16 -121°; C18-C19-C20-N21 -99°; O2 on C3 axial; C6 on C5 axial; Cl7 on C5 equatorial; F9 on C8 axial; N11 on C10 equatorial; C13 on C12 equatorial	9.9